Distorted molecules: calculated forces (eV/Å, ±0.009) and positions (Å); atoms in the order of the SMILES, hydrogens last

## C=C[C@H](O/C=C\[SiH3])Oc1ccccc1

Energy above the relaxed shape: 8.340 eV

atom  Fx (eV/Å)  Fy (eV/Å)  Fz (eV/Å)  x (Å)   y (Å)   z (Å)
C1    -5.378     1.849      1.526      -3.252  0.996   -1.274
C2    6.059      -0.919     -4.041     -2.998  0.429   -0.116
C3    -1.931     -3.711     5.459      -1.532  -0.129  -0.061
O4    0.145      -4.246     3.115      -0.882  0.449   1.153
C5    -4.958     1.609      -5.360     -0.516  1.661   1.435
C6    0.918      1.867      -2.703     -0.050  2.152   2.585
Si7   -2.132     -3.368     0.396      0.658   1.070   3.780
O8    4.798      1.783      -7.958     -0.724  0.106   -0.970
C9    -6.740     8.092      -7.495     0.507   -0.722  -1.309
C10   -2.586     -0.927     10.264     0.975   -1.488  -0.468
C11   10.049     -6.285     -3.817     2.100   -2.006  -0.699
C12   -11.274    6.682      4.053      2.829   -1.943  -2.056
C13   -2.199     -2.335     8.259      2.214   -1.036  -3.007
C14   -2.813     2.683      -0.839     0.998   -0.483  -2.617
H15   1.042      -0.029     -0.984     -2.700  1.005   -2.155
H16   2.155      -0.879     -0.895     -4.311  1.514   -1.228
H17   -2.212     0.024      3.209      -3.519  0.427   0.728
H18   -1.297     2.064      1.271      -1.408  -1.316  0.039
H19   2.869      0.550      3.118      -1.214  2.181   0.373
H20   -0.415     -0.194     1.217      0.358   3.134   2.268
H21   0.632      0.969      -0.289     -0.450  0.158   4.406
H22   1.374      1.471      2.103      1.249   1.807   4.751
H23   0.698      -0.045     -0.532     1.508   -0.031  3.361
H24   0.208      -0.886     -1.893     0.633   -1.349  0.632
H25   0.015      1.091      -0.838     2.499   -2.749  0.046
H26   8.124      -4.839     -1.674     3.603   -2.391  -2.246
H27   2.338      0.477      -6.862     2.431   -1.018  -3.926
H28   2.510      -2.546     2.188      0.269   0.299   -3.340

## N#Cc1ccc(C#CCCF)cc1

Energy above the relaxed shape: 0.385 eV

atom  Fx (eV/Å)  Fy (eV/Å)  Fz (eV/Å)  x (Å)   y (Å)   z (Å)
N1    0.502      0.838      -0.314     3.217   4.572   -2.158
C2    0.008      -0.380     -0.106     2.628   3.700   -1.695
C3    0.375      -1.430     -0.245     1.927   2.582   -1.190
C4    -1.433     -0.674     1.358      0.723   2.768   -0.567
C5    -0.342     0.873      -0.525     0.022   1.662   -0.003
C6    1.803      1.183      -0.571     0.480   0.368   -0.172
C7    -2.191     -3.476     1.451      -0.186  -0.736  0.358
C8    1.670      2.957      -1.264     -0.782  -1.736  0.799
C9    0.455      -0.731     0.306      -1.521  -2.850  1.345
C10   0.270      -1.155     -3.107     -3.011  -2.645  1.239
F11   -0.266     -0.268     0.645      -3.659  -3.746  1.724
C12   -0.151     -1.664     -0.042     1.739   0.210   -0.826
C13   -1.859     1.665      1.103      2.455   1.252   -1.350
H14   0.247      -0.139     -0.176     0.296   3.757   -0.417
H15   0.377      0.164      -0.165     -0.932  1.804   0.509
H16   0.058      0.001      0.268      -1.254  -2.974  2.390
H17   -0.368     0.404      0.104      -1.205  -3.786  0.848
H18   0.151      0.360      1.227      -3.263  -2.623  0.133
H19   -0.449     0.962      0.755      -3.341  -1.761  1.705
H20   -0.201     0.886      0.013      2.116   -0.830  -0.918
H21   1.341      -0.375     -0.712     3.379   1.143   -1.815

## CC(=O)N[C@H](C=O)C[S@@](C)=O

Energy above the relaxed shape: 0.238 eV

atom  Fx (eV/Å)  Fy (eV/Å)  Fz (eV/Å)  x (Å)   y (Å)   z (Å)
C1    0.001      -0.018     0.014      1.149   -3.201  -0.554
C2    0.070      0.035      -0.010     1.583   -1.819  -0.143
O3    -0.009     -0.024     -0.009     2.754   -1.520  0.029
N4    -0.271     0.287      -0.100     0.583   -0.913  0.017
C5    -0.009     0.771      0.149      0.898   0.456   0.354
C6    0.081      -0.109     -0.026     1.077   0.624   1.857
O7    -0.012     0.031      0.005      0.809   1.642   2.443
C8    -1.131     -5.277     -2.125     -0.100  1.516   -0.185
S9    0.039      0.437      0.169      -1.791  1.089   0.396
C10   -0.088     -0.043     0.021      -2.608  2.327   -0.608
O11   0.277      0.120      -0.105     -2.165  -0.236  -0.182
H12   0.000      0.003      -0.002     1.557   -3.408  -1.541
H13   -0.002     -0.001     -0.001     0.068   -3.313  -0.580
H14   -0.005     0.007      -0.002     1.575   -3.921  0.140
H15   0.025      -0.011     0.004      -0.388  -1.153  -0.129
H16   0.033      -0.045     0.036      1.879   0.676   -0.080
H17   -0.002     -0.010     0.032      1.489   -0.258  2.371
H18   0.876      3.347      1.040      0.131   2.447   0.103
H19   0.115      0.485      0.914      -0.155  1.366   -1.299
H20   0.010      0.009      0.009      -2.403  2.117   -1.656
H21   0.002      -0.006     0.004      -2.250  3.315   -0.322
H22   -0.001     0.013      -0.018     -3.673  2.244   -0.408

## O=C=C(CO)CC(=O)O

Energy above the relaxed shape: 0.500 eV

atom  Fx (eV/Å)  Fy (eV/Å)  Fz (eV/Å)  x (Å)   y (Å)   z (Å)
O1    -0.382     -0.256     -0.426     -2.511  -0.842  -1.937
C2    -4.703     -2.901     -4.752     -1.753  -0.397  -1.179
C3    6.660      3.878      6.754      -0.981  0.091   -0.383
C4    -0.510     -0.540     -0.642     -0.583  1.603   -0.442
O5    -0.163     -0.170     0.154      0.511   1.886   -1.285
C6    -0.726     -0.030     -0.898     -0.297  -0.738  0.743
C7    -0.120     0.103      -0.167     1.197   -0.917  0.609
O8    0.032      0.020      -0.010     1.937   -0.262  -0.081
O9    -0.087     0.039      -0.006     1.641   -1.905  1.402
H10   -0.035     -0.335     0.026      -0.408  1.984   0.570
H11   0.041      0.131      0.010      -1.431  2.145   -0.855
H12   0.013      0.000      0.012      1.219   1.281   -1.034
H13   -0.131     0.154      -0.183     -0.459  -0.306  1.735
H14   0.081      -0.098     0.128      -0.749  -1.728  0.771
H15   0.029      0.004      -0.001     2.600   -1.937  1.295

## C/N=C(\CCF)c1ccccc1

Energy above the relaxed shape: 6.780 eV

atom  Fx (eV/Å)  Fy (eV/Å)  Fz (eV/Å)  x (Å)   y (Å)   z (Å)
C1    -10.917    3.530      -13.309    3.196   0.136   -0.293
N2    -0.670     0.124      -1.259     1.920   -0.298  0.249
C3    -0.457     -5.606     7.458      0.829   -0.005  -0.404
C4    0.706      5.394      -10.582    0.595   0.755   -1.450
C5    -3.565     2.435      0.502      0.453   2.221   -1.191
F6    1.187      -2.115     1.568      0.126   3.093   -2.354
C7    6.215      -2.537     6.251      -0.479  -0.586  0.178
C8    -3.238     3.220      -7.231     -1.687  -0.204  0.063
C9    -2.939     6.750      -6.457     -2.840  -0.825  0.594
C10   0.642      -8.055     9.242      -2.704  -1.508  1.606
C11   -8.682     -0.739     1.466      -1.281  -1.953  2.122
C12   3.579      3.252      -6.197     -0.295  -1.452  1.543
H13   -0.727     1.125      3.111      3.457   -0.411  -1.407
H14   0.175      -2.161     0.901      3.161   1.276   -0.648
H15   10.941     -2.114     9.357      3.852   0.024   0.262
H16   -0.432     -0.501     1.386      -0.176  0.530   -2.220
H17   0.283      -0.219     0.996      1.399   0.744   -2.242
H18   0.537      -0.553     -0.562     -0.439  2.433   -0.542
H19   1.507      0.487      -0.068     1.219   2.667   -0.621
H20   -0.413     -1.414     3.090      -1.798  0.461   -1.007
H21   1.438      -1.268     0.939      -3.816  -0.383  0.164
H22   1.941      1.333      -1.387     -3.601  -2.033  2.187
H23   0.618      0.002      0.303      -1.361  -2.643  2.940
H24   2.269      -0.370     0.482      0.669   -1.694  1.790

## O=CC=C=CC(F)(F)F

Energy above the relaxed shape: 0.189 eV

atom  Fx (eV/Å)  Fy (eV/Å)  Fz (eV/Å)  x (Å)   y (Å)   z (Å)
O1    -2.667     -0.784     0.268      3.202   1.778   -0.046
C2    2.948      -0.088     -1.159     2.005   1.451   0.082
C3    1.948      1.317      0.273      1.391   0.346   -0.739
C4    -2.507     -0.735     0.697      0.137   0.114   -0.642
C5    -0.548     -0.411     -0.117     -1.133  -0.120  -0.406
C6    1.842      0.288      -0.592     -1.630  -1.163  0.616
F7    0.096      0.239      -0.054     -1.131  -2.388  0.376
F8    -0.966     0.279      0.063      -2.929  -1.283  0.600
F9    -0.262     -0.042     0.080      -1.223  -0.821  1.844
H10   -0.487     0.189      0.383      1.369   1.968   0.781
H11   0.293      -0.143     -0.091     2.008   -0.154  -1.460
H12   0.310      -0.109     0.250      -1.920  0.368   -0.988